**Computed electron affinities of radicals (isolated molecules, 298.15 K, ±2 kJ/mol)**

radical                          anion                             electron affinity (kJ/mol)
O=[N+]([O-])C1=Nc2ccccc2[N]1     O=[N+]([O-])c1nc2ccccc2[n-]1      387
[O]Cc1ccc2nc(-c3ccccc3)[nH]c2c1  [O-]Cc1ccc2nc(-c3ccccc3)[nH]c2c1  219
OCc1ccc2c(c1)[N]C(c1ccccc1)=N2   OCc1ccc2nc(-c3ccccc3)[n-]c2c1     322
[O]Cc1ccc2nc(C(F)(F)F)[nH]c2c1   [O-]Cc1ccc2nc(C(F)(F)F)[nH]c2c1   239
OCc1ccc2c(c1)[N]C(C(F)(F)F)=N2   OCc1ccc2nc(C(F)(F)F)[n-]c2c1      368
[O]Cc1ccc2nc(C3CC3)[nH]c2c1      [O-]Cc1ccc2nc(C3CC3)[nH]c2c1      208
OCc1ccc2c(c1)[N]C(C1CC1)=N2      OCc1ccc2nc(C3CC3)[n-]c2c1         306
[O]Cc1ccc2nc(CO)[nH]c2c1         [O-]Cc1ccc2nc(CO)[nH]c2c1         226
[O]Cc1nc2ccc(CO)cc2[nH]1         [O-]Cc1nc2ccc(CO)cc2[nH]1         279
OCC1=Nc2ccc(CO)cc2[N]1           OCc1ccc2nc(CO)[n-]c2c1            340
[O]Cc1ccc2nc(Cc3ccccc3)[nH]c2c1  [O-]Cc1ccc2nc(Cc3ccccc3)[nH]c2c1  211
OCc1ccc2c(c1)[N]C(Cc1ccccc1)=N2  OCc1ccc2nc(Cc3ccccc3)[n-]c2c1     322
[O]Cc1ccc2nc(Cl)[nH]c2c1         [O-]Cc1ccc2nc(Cl)[nH]c2c1         227
OCc1ccc2c(c1)[N]C(Cl)=N2         OCc1ccc2nc(Cl)[n-]c2c1            345
[O]Cc1ccc2nc(F)[nH]c2c1          [O-]Cc1ccc2nc(F)[nH]c2c1          225
OCc1ccc2c(c1)[N]C(F)=N2          OCc1ccc2nc(F)[n-]c2c1             339
[O]Cc1ccc2nc[nH]c2c1             [O-]Cc1ccc2nc[nH]c2c1             215
OCc1ccc2c(c1)[N]C=N2             OCc1ccc2nc[n-]c2c1                325
[O]Cc1nc2ccc(Br)cc2[nH]1         [O-]Cc1nc2ccc(Br)cc2[nH]1         285
OCC1=Nc2ccc(Br)cc2[N]1           OCc1nc2ccc(Br)cc2[n-]1            347
[O]Cc1nc2ccc(C(F)(F)F)cc2[nH]1   [O-]Cc1nc2ccc(C(F)(F)F)cc2[nH]1   295
OCC1=Nc2ccc(C(F)(F)F)cc2[N]1     OCc1nc2ccc(C(F)(F)F)cc2[n-]1      383
[O]Cc1nc2ccc(C3CC3)cc2[nH]1      [O-]Cc1nc2ccc(C3CC3)cc2[nH]1      264
OCC1=Nc2ccc(C3CC3)cc2[N]1        OCc1nc2ccc(C3CC3)cc2[n-]1         307